# Conformers, calculated (isolated molecules, atoms numbered as in the SMILES, hydrogens last, from a machine-learned potential, ±0.1 kcal/mol)

## CC(=O)Nc1cc(F)cc(Cl)c1

conformer: shape, relative energy (kcal/mol)
- 1: C1-C2-N4-C5 178°; C2-N4-C5-C6 2°, 0.00
- 2: C1-C2-N4-C5 2°; C2-N4-C5-C6 -44°, 3.19
- 3: C1-C2-N4-C5 1°; C2-N4-C5-C6 179°, 4.10

## CC(=O)Nc1cc(F)ccc1C(=O)O

- 1: C1-C2-N4-C5 178°; C2-N4-C5-C6 1°; C10-C11-C12-O13 179°; C11-C12-O14-H22 180°; hydrogen bond N4-H···O13 1.82 Å, 0.00
- 2: C1-C2-N4-C5 179°; C2-N4-C5-C6 0°; C10-C11-C12-O13 0°; C11-C12-O14-H22 180°, 4.06

## CC(=O)Nc1cc(NC(=O)N[C@@H]2CCC[C@H]3OC[C@@H](N)[C@@H]23)n[nH]1

- 1: C1-C2-N4-C5 -178°; C2-N4-C5-C6 179°; C6-C7-N8-C9 -7°; C7-N8-C9-O10 3°; N8-C9-N11-C12 -173°; hydrogen bond N20-H···O10 2.08 Å; hydrogen bond N23-H···O3 2.07 Å, 0.00
- 2: C1-C2-N4-C5 178°; C2-N4-C5-C6 -179°; C6-C7-N8-C9 9°; C7-N8-C9-O10 -5°; N8-C9-N11-C12 167°; hydrogen bond N23-H···O3 2.08 Å, 0.57
- 3: C1-C2-N4-C5 -177°; C2-N4-C5-C6 179°; C6-C7-N8-C9 -176°; C7-N8-C9-O10 177°; N8-C9-N11-C12 -180°; hydrogen bond N11-H···N22 1.93 Å; hydrogen bond N23-H···O3 2.06 Å, 1.37
- 4: C1-C2-N4-C5 -178°; C2-N4-C5-C6 180°; C6-C7-N8-C9 9°; C7-N8-C9-O10 -3°; N8-C9-N11-C12 168°; hydrogen bond N23-H···O3 2.07 Å, 1.97
- 5: C1-C2-N4-C5 -178°; C2-N4-C5-C6 180°; C6-C7-N8-C9 7°; C7-N8-C9-O10 -2°; N8-C9-N11-C12 171°; hydrogen bond N23-H···O3 2.08 Å, 3.74

## CC(=O)Nc1cc(N[C@@H](C)c2cc[nH]c2)on1

- 1: C1-C2-N4-C5 177°; C2-N4-C5-C6 0°; C6-C7-N8-C9 -15°; C7-N8-C9-C10 86°; N8-C9-C11-C12 64°, 0.00
- 2: C1-C2-N4-C5 -178°; C2-N4-C5-C6 -3°; C6-C7-N8-C9 -15°; C7-N8-C9-C10 85°; N8-C9-C11-C12 63°, 0.01
- 3: C1-C2-N4-C5 178°; C2-N4-C5-C6 0°; C6-C7-N8-C9 -22°; C7-N8-C9-C10 166°; N8-C9-C11-C12 176°, 0.02
- 4: C1-C2-N4-C5 177°; C2-N4-C5-C6 0°; C6-C7-N8-C9 146°; C7-N8-C9-C10 172°; N8-C9-C11-C12 -86°, 0.21
- 5: C1-C2-N4-C5 -178°; C2-N4-C5-C6 -1°; C6-C7-N8-C9 149°; C7-N8-C9-C10 172°; N8-C9-C11-C12 -83°, 0.23

## CC(=O)Nc1cc(N[C@@H](/C=N/c2ncns2)c2ncon2)no1

- 1: C1-C2-N4-C5 177°; C2-N4-C5-C6 1°; C6-C7-N8-C9 169°; C7-N8-C9-C10 177°; N8-C9-C10-N11 10°, 0.00
- 2: C1-C2-N4-C5 178°; C2-N4-C5-C6 0°; C6-C7-N8-C9 -171°; C7-N8-C9-C10 55°; N8-C9-C10-N11 -148°, 1.54
- 3: C1-C2-N4-C5 -177°; C2-N4-C5-C6 -1°; C6-C7-N8-C9 33°; C7-N8-C9-C10 68°; N8-C9-C10-N11 7°, 1.75
- 4: C1-C2-N4-C5 -176°; C2-N4-C5-C6 -3°; C6-C7-N8-C9 26°; C7-N8-C9-C10 55°; N8-C9-C10-N11 -121°, 2.06
- 5: C1-C2-N4-C5 0°; C2-N4-C5-C6 3°; C6-C7-N8-C9 -166°; C7-N8-C9-C10 71°; N8-C9-C10-N11 11°, 2.15

## CC(=O)Nc1cc(N[C@@H](/C=N\c2ncns2)c2ncon2)no1

- 1: C1-C2-N4-C5 -179°; C2-N4-C5-C6 0°; C6-C7-N8-C9 168°; C7-N8-C9-C10 159°; N8-C9-C10-N11 79°; hydrogen bond N8-H···N13 2.13 Å, 0.00
- 2: C1-C2-N4-C5 -168°; C2-N4-C5-C6 -7°; C6-C7-N8-C9 56°; C7-N8-C9-C10 76°; N8-C9-C10-N11 -90°, 0.05
- 3: C1-C2-N4-C5 -179°; C2-N4-C5-C6 -2°; C6-C7-N8-C9 -168°; C7-N8-C9-C10 66°; N8-C9-C10-N11 5°, 0.23
- 4: C1-C2-N4-C5 178°; C2-N4-C5-C6 -1°; C6-C7-N8-C9 172°; C7-N8-C9-C10 72°; N8-C9-C10-N11 38°, 1.44
- 5: C1-C2-N4-C5 -177°; C2-N4-C5-C6 1°; C6-C7-N8-C9 -169°; C7-N8-C9-C10 68°; N8-C9-C10-N11 -122°, 2.11